Computed enthalpies of homolysis (gas phase, 298.15 K, from a machine-learned potential, ±2 kJ/mol):

C=CC(C)CCC(=O)OC

{"bond": "C-C", "radicals_formed": "C=C[CH]C + [CH2]CC(=O)OC", "enthalpy_of_homolysis_kj_per_mol": 310.1}
{"bond": "C-C", "radicals_formed": "C=C[CH]CCC(=O)OC + methyl radical, [CH3]", "enthalpy_of_homolysis_kj_per_mol": 315.6}
{"bond": "C-H", "radicals_formed": "C=C[C](C)CCC(=O)OC + hydrogen atom, [H]", "enthalpy_of_homolysis_kj_per_mol": 349.7}
{"bond": "C-C", "radicals_formed": "[CH2]C(C)C=C + [CH2]C(=O)OC", "enthalpy_of_homolysis_kj_per_mol": 363.1}
{"bond": "C-O", "radicals_formed": "C=CC(C)CCC([O])=O + methyl radical, [CH3]", "enthalpy_of_homolysis_kj_per_mol": 364.4}
{"bond": "C-C", "radicals_formed": "[CH2]CC(C)C=C + CO[C]=O", "enthalpy_of_homolysis_kj_per_mol": 393.5}
{"bond": "C-H", "radicals_formed": "C=CC(C)C[CH]C(=O)OC + hydrogen atom, [H]", "enthalpy_of_homolysis_kj_per_mol": 393.5}
{"bond": "C-H", "radicals_formed": "[CH2]OC(=O)CCC(C)C=C + hydrogen atom, [H]", "enthalpy_of_homolysis_kj_per_mol": 413.9}
{"bond": "C-C", "radicals_formed": "vinyl radical, [CH]=C + C[CH]CCC(=O)OC", "enthalpy_of_homolysis_kj_per_mol": 416.8}
{"bond": "C-H", "radicals_formed": "C=CC(C)[CH]CC(=O)OC + hydrogen atom, [H]", "enthalpy_of_homolysis_kj_per_mol": 416.8}
{"bond": "C-O", "radicals_formed": "C=CC(C)CC[C]=O + methoxy radical, C[O]", "enthalpy_of_homolysis_kj_per_mol": 418.6}
{"bond": "C-H", "radicals_formed": "[CH2]C(C=C)CCC(=O)OC + hydrogen atom, [H]", "enthalpy_of_homolysis_kj_per_mol": 427.4}
{"bond": "C-H", "radicals_formed": "C=[C]C(C)CCC(=O)OC + hydrogen atom, [H]", "enthalpy_of_homolysis_kj_per_mol": 449.6}
{"bond": "C-H", "radicals_formed": "[CH]=CC(C)CCC(=O)OC + hydrogen atom, [H]", "enthalpy_of_homolysis_kj_per_mol": 463.5}

C=CC(C)CCC(C)(C)C

{"bond": "C-C", "radicals_formed": "C=C[CH]C + [CH2]CC(C)(C)C", "enthalpy_of_homolysis_kj_per_mol": 305.2}
{"bond": "C-C", "radicals_formed": "C=C[CH]CCC(C)(C)C + methyl radical, [CH3]", "enthalpy_of_homolysis_kj_per_mol": 313.6}
{"bond": "C-H", "radicals_formed": "C=C[C](C)CCC(C)(C)C + hydrogen atom, [H]", "enthalpy_of_homolysis_kj_per_mol": 347.3}
{"bond": "C-C", "radicals_formed": "[CH2]CC(C)C=C + tert-butyl radical, C[C](C)C", "enthalpy_of_homolysis_kj_per_mol": 358.4}
{"bond": "C-C", "radicals_formed": "C=CC(C)CC[C](C)C + methyl radical, [CH3]", "enthalpy_of_homolysis_kj_per_mol": 362.4}
{"bond": "C-C", "radicals_formed": "[CH2]C(C)C=C + [CH2]C(C)(C)C", "enthalpy_of_homolysis_kj_per_mol": 373.7}
{"bond": "C-H", "radicals_formed": "C=CC(C)[CH]CC(C)(C)C + hydrogen atom, [H]", "enthalpy_of_homolysis_kj_per_mol": 412.4}
{"bond": "C-C", "radicals_formed": "vinyl radical, [CH]=C + C[CH]CCC(C)(C)C", "enthalpy_of_homolysis_kj_per_mol": 415.1}
{"bond": "C-H", "radicals_formed": "C=CC(C)C[CH]C(C)(C)C + hydrogen atom, [H]", "enthalpy_of_homolysis_kj_per_mol": 415.3}
{"bond": "C-H", "radicals_formed": "[CH2]C(C=C)CCC(C)(C)C + hydrogen atom, [H]", "enthalpy_of_homolysis_kj_per_mol": 426.2}
{"bond": "C-H", "radicals_formed": "[CH2]C(C)(C)CCC(C)C=C + hydrogen atom, [H]", "enthalpy_of_homolysis_kj_per_mol": 426.8}
{"bond": "C-H", "radicals_formed": "C=[C]C(C)CCC(C)(C)C + hydrogen atom, [H]", "enthalpy_of_homolysis_kj_per_mol": 451.0}
{"bond": "C-H", "radicals_formed": "[CH]=CC(C)CCC(C)(C)C + hydrogen atom, [H]", "enthalpy_of_homolysis_kj_per_mol": 464.4}

C=CC(C)CCC(C)=O

{"bond": "C-C", "radicals_formed": "C=C[CH]C + [CH2]CC(C)=O", "enthalpy_of_homolysis_kj_per_mol": 311.2}
{"bond": "C-C", "radicals_formed": "C=C[CH]CCC(C)=O + methyl radical, [CH3]", "enthalpy_of_homolysis_kj_per_mol": 315.5}
{"bond": "C-C", "radicals_formed": "[CH2]CC(C)C=C + acetyl radical, C[C]=O", "enthalpy_of_homolysis_kj_per_mol": 352.7}
{"bond": "C-C", "radicals_formed": "C=CC(C)CC[C]=O + methyl radical, [CH3]", "enthalpy_of_homolysis_kj_per_mol": 354.2}
{"bond": "C-C", "radicals_formed": "[CH2]C(C)C=C + [CH2]C(C)=O", "enthalpy_of_homolysis_kj_per_mol": 356.5}
{"bond": "C-H", "radicals_formed": "C=C[C](C)CCC(C)=O + hydrogen atom, [H]", "enthalpy_of_homolysis_kj_per_mol": 356.6}
{"bond": "C-H", "radicals_formed": "C=CC(C)C[CH]C(C)=O + hydrogen atom, [H]", "enthalpy_of_homolysis_kj_per_mol": 385.9}
{"bond": "C-H", "radicals_formed": "[CH2]C(=O)CCC(C)C=C + hydrogen atom, [H]", "enthalpy_of_homolysis_kj_per_mol": 403.5}
{"bond": "C-H", "radicals_formed": "C=CC(C)[CH]CC(C)=O + hydrogen atom, [H]", "enthalpy_of_homolysis_kj_per_mol": 417.3}
{"bond": "C-C", "radicals_formed": "vinyl radical, [CH]=C + C[CH]CCC(C)=O", "enthalpy_of_homolysis_kj_per_mol": 418.7}
{"bond": "C-H", "radicals_formed": "[CH2]C(C=C)CCC(C)=O + hydrogen atom, [H]", "enthalpy_of_homolysis_kj_per_mol": 426.8}
{"bond": "C-H", "radicals_formed": "C=[C]C(C)CCC(C)=O + hydrogen atom, [H]", "enthalpy_of_homolysis_kj_per_mol": 450.7}
{"bond": "C-H", "radicals_formed": "[CH]=CC(C)CCC(C)=O + hydrogen atom, [H]", "enthalpy_of_homolysis_kj_per_mol": 465.6}